## Bonds broken and formed, calculated (gas phase, 298.15 K, bond dissociation enthalpies in kJ/mol, ±2 kJ/mol)

FC1CCCC(Cl)C1 + S -> FC1CCCC(Cl)C1S + [H][H]
Broken: C-H in FC1CCCC(Cl)C1 418.7, S-H in S 380.5
Formed: C-S in FC1CCCC(Cl)C1S 304.8, H-H in [H][H] 435.4
ΔH = 799.2 - 740.2 = 59.0 kJ/mol